Calculated enthalpies of homolysis (isolated molecules, 298.15 K, machine-learned potential, ±1.9 kJ/mol):

**CC(C)C(C)CCO**

bond,radicals formed,enthalpy of homolysis (kJ/mol)
C-C,[CH3] + C[CH]C(C)CCO,364
C-C,C[CH]C + C[CH]CCO,351
C-C,CC(C)[CH]CCO + [CH3],362
C-C,C[CH]C(C)C + [CH2]CO,361
C-C,[CH2]C(C)C(C)C + [CH2]O,357
C-O,[CH2]CC(C)C(C)C + [OH],393
C-H,[CH2]C(C)C(C)CCO + [H],422
C-H,C[C](C)C(C)CCO + [H],400
C-H,C[C](CCO)C(C)C + [H],400
C-H,[CH2]C(CCO)C(C)C + [H],421
C-H,CC(C)C(C)[CH]CO + [H],411
C-H,CC(C)C(C)C[CH]O + [H],395
O-H,CC(C)C(C)CC[O] + [H],438

**NC(O)CCF**

bond,radicals formed,enthalpy of homolysis (kJ/mol)
C-N,[NH2] + O[CH]CCF,367
C-O,N[CH]CCF + [OH],392
C-C,N[CH]O + [CH2]CF,369
C-C,[CH2]C(N)O + [CH2]F,390
C-F,[CH2]CC(N)O + [F],476
N-H,[NH]C(O)CCF + [H],427
C-H,N[C](O)CCF + [H],392
O-H,NC([O])CCF + [H],446
C-H,NC(O)[CH]CF + [H],423
C-H,NC(O)C[CH]F + [H],418

**C#CCNCCN**

bond,radicals formed,enthalpy of homolysis (kJ/mol)
C-C,[C]#C + [CH2]NCCN,486
C-N,C#C[CH2] + [NH]CCN,296
C-N,C#CC[NH] + [CH2]CN,359
C-C,C#CCN[CH2] + [CH2]N,324
C-N,C#CCNC[CH2] + [NH2],363
C-H,[C]#CCNCCN + [H],553
C-H,C#C[CH]NCCN + [H],337
N-H,C#CC[N]CCN + [H],403
C-H,C#CCN[CH]CN + [H],385
C-H,C#CCNC[CH]N + [H],382
N-H,C#CCNCC[NH] + [H],418

**CCCNCS**

bond,radicals formed,enthalpy of homolysis (kJ/mol)
C-C,[CH3] + [CH2]CNCS,375
C-C,[CH2]C + [CH2]NCS,341
C-N,[CH2]CC + [NH]CS,350
C-N,CCC[NH] + [CH2]S,327
C-S,[CH2]NCCC + [SH],289
C-H,[CH2]CCNCS + [H],424
C-H,C[CH]CNCS + [H],414
C-H,CC[CH]NCS + [H],385
N-H,CCC[N]CS + [H],399
C-H,CCCN[CH]S + [H],377
S-H,CCCNC[S] + [H],364

**C#CC(C)CCC(C)C**

bond,radicals formed,enthalpy of homolysis (kJ/mol)
C-C,[C]#C + C[CH]CCC(C)C,518
C-C,C#C[CH]CCC(C)C + [CH3],326
C-C,C#C[CH]C + [CH2]CC(C)C,324
C-C,C#CC([CH2])C + [CH2]C(C)C,378
C-C,C#CC(C)C[CH2] + C[CH]C,365
C-C,C#CC(C)CC[CH]C + [CH3],368
C-H,[C]#CC(C)CCC(C)C + [H],557
C-H,C#C[C](C)CCC(C)C + [H],364
C-H,C#CC([CH2])CCC(C)C + [H],432
C-H,C#CC(C)[CH]CC(C)C + [H],416
C-H,C#CC(C)C[CH]C(C)C + [H],415
C-H,C#CC(C)CC[C](C)C + [H],403
C-H,C#CC(C)CCC([CH2])C + [H],425

**CC(=O)C(CF)CC=O**

bond,radicals formed,enthalpy of homolysis (kJ/mol)
C-C,[CH3] + O=[C]C(CF)CC=O,359
C-C,C[C]=O + O=CC[CH]CF,349
C-C,CC(=O)[CH]CC=O + [CH2]F,351
C-F,[CH2]C(CC=O)C(C)=O + [F],468
C-C,CC(=O)[CH]CF + [CH2]C=O,321
C-C,[CH2]C(CF)C(C)=O + [CH]=O,356
C-H,[CH2]C(=O)C(CF)CC=O + [H],404
C-H,CC(=O)[C](CF)CC=O + [H],386
C-H,CC(=O)C([CH]F)CC=O + [H],418
C-H,CC(=O)C([CH]C=O)CF + [H],387
C-H,CC(=O)C(CF)C[C]=O + [H],379

**COCCC(=S)N(C)C**

bond,radicals formed,enthalpy of homolysis (kJ/mol)
C-O,[CH3] + CN(C)C(=S)CC[O],352
C-O,C[O] + [CH2]CC(=S)N(C)C,365
C-C,[CH2]OC + [CH2]C(=S)N(C)C,330
C-C,[CH2]COC + CN(C)[C]=S,346
C-N,COCC[C]=S + C[N]C,386
C-N,C[N]C(=S)CCOC + [CH3],328
C-H,[CH2]OCCC(=S)N(C)C + [H],404
C-H,CO[CH]CC(=S)N(C)C + [H],400
C-H,COC[CH]C(=S)N(C)C + [H],384
C-H,[CH2]N(C)C(=S)CCOC + [H],381

**O=CC1C=N1**

bond,radicals formed,enthalpy of homolysis (kJ/mol)
C-C,[CH]=O + [CH]1C=N1,372
C-H,O=[C]C1C=N1 + [H],380
C-H,O=C[C]1C=N1 + [H],416
C-H,O=CC1[C]=N1 + [H],420